**Enthalpies of isomers (computed, gas phase, 298.15 K, machine-learned potential, ±3 kJ/mol)**

**C12H12N2O3**

{"isomer": "O=C1N[C@H](C2CC2)[C@H]1c1ccc([N+](=O)[O-])cc1", "enthalpy_above_the_lowest_of_these_kj_per_mol": 452.2}
{"isomer": "C=C(C)[C@H]1C(=O)N[C@@H]1c1ccc([N+](=O)[O-])cc1", "enthalpy_above_the_lowest_of_these_kj_per_mol": 416.6}
{"isomer": "COCc1ccc(-c2ccc([N+](=O)[O-])cc2)[nH]1", "enthalpy_above_the_lowest_of_these_kj_per_mol": 402.6}
{"isomer": "O=[N+]([O-])c1ccc(-c2ccc(CCO)[nH]2)cc1", "enthalpy_above_the_lowest_of_these_kj_per_mol": 350.8}
{"isomer": "CC(=O)Nc1cc2cccc(OC(C)=O)c2[nH]1", "enthalpy_above_the_lowest_of_these_kj_per_mol": 0.0}
{"isomer": "C=CC[C@H]1C(=O)N[C@@H]1c1ccc([N+](=O)[O-])cc1", "enthalpy_above_the_lowest_of_these_kj_per_mol": 427.0}
{"isomer": "C=C/C=C(/C(=O)CN)c1ccc([N+](=O)[O-])cc1", "enthalpy_above_the_lowest_of_these_kj_per_mol": 458.5}
{"isomer": "C=CC[C@H]1NC(=O)[C@@H]1c1ccc([N+](=O)[O-])cc1", "enthalpy_above_the_lowest_of_these_kj_per_mol": 428.1}

**C13H22**

{"isomer": "C=C[C@@H](C[C@@H](C=C)C(=C)C)C(C)C", "enthalpy_above_the_lowest_of_these_kj_per_mol": 132.2}
{"isomer": "C(=C\\C1CCCC1)/C1CCCCC1", "enthalpy_above_the_lowest_of_these_kj_per_mol": 0.0}